Electron affinities of radicals (calculated, gas phase, 298.15 K, machine-learned potential, ±0.02 eV)

radical	anion	electron affinity (eV)
C=C(C)COC=CCC[O]	C=C(C)COC=CCC[O-]	2.021